**Computed geometry of N#C[C@H]1C[C@@H](Br)CN1, C5H7BrN2 (gas phase, Å, at the energy minimum)**

Rotational constants (GHz): 2.226, 0.995, 0.820

15
C5H7BrN2
N -0.4857 -1.7010 2.8324
C -0.3451 -0.8450 2.0682
C -0.1575 0.2296 1.0931
C 1.1300 0.0483 0.2286
C 0.6007 -0.0504 -1.1962
Br 0.2707 -1.9177 -1.6735
C -0.7289 0.6895 -1.1121
N -1.3071 0.3134 0.1741
H -0.0874 1.1641 1.6499
H 1.7533 0.9380 0.3162
H 1.7198 -0.8135 0.5238
H 1.2850 0.3239 -1.9498
H -1.4115 0.4674 -1.9265
H -0.5228 1.7638 -1.1095
H -1.7134 -0.6105 0.0811